Enthalpies of isomers, calculated (isolated molecules, 298.15 K, ±0.2 kcal/mol)

C4H12N2OSi:

isomer,ΔH relative to the lowest isomer listed (kcal/mol)
CO/C(C[SiH3])=N\CN,3.3
CO/C(C[SiH3])=N/CN,0.0

C17H26N2OS:

isomer,ΔH relative to the lowest isomer listed (kcal/mol)
c1ccc(O[C@H]2CCSCCC[C@H]2C[C@@H]2CCCN2)nc1,1.5
c1ccc(O[C@H]2CCSCCC[C@@H]2C[C@@H]2CCCN2)nc1,1.1
c1ccc(O[C@H]2CCSCCC[C@H]2C[C@H]2CCCN2)nc1,0.1
c1ccc(O[C@H]2CCSCCC[C@@H]2C[C@H]2CCCN2)nc1,0.0

C18H34N2S:

isomer,ΔH relative to the lowest isomer listed (kcal/mol)
C1CCCC(SC[C@H]2NCC[C@@H]3CCNCC[C@@H]32)CCC1,6.8
C1CCCC(SC[C@H]2NCC[C@H]3CCNCC[C@@H]32)CCC1,2.9
C1CCCC(SC[C@H]2NCC[C@@H]3CCNCC[C@H]32)CCC1,2.2
C1CCCC(SC[C@H]2NCC[C@H]3CCNCC[C@H]32)CCC1,0.0

C18H25BrClNS3:

isomer,ΔH relative to the lowest isomer listed (kcal/mol)
C=C[C@H]1c2c(SC)csc2C[C@H](C[C@@H]2NC[C@H](Cl)C[C@@H]2Br)[C@H]1SC,4.7
C=C[C@H]1c2c(SC)csc2C[C@H](C[C@H]2NC[C@@H](Cl)C[C@H]2Br)[C@@H]1SC,2.2
C=C[C@H]1c2c(SC)csc2C[C@H](C[C@H]2NC[C@H](Cl)C[C@H]2Br)[C@H]1SC,1.4
C=C[C@H]1c2c(SC)csc2C[C@H](C[C@@H]2NC[C@H](Cl)C[C@H]2Br)[C@@H]1SC,0.0

C9H19N3:

isomer,ΔH relative to the lowest isomer listed (kcal/mol)
C1CC[C@H]2CNCN[C@H]2CNC1,3.4
C1CC[C@H]2CNCN[C@@H]2CNC1,0.0

C8H14OS:

isomer,ΔH relative to the lowest isomer listed (kcal/mol)
CC(C)C/C=C\C(=O)CS,1.7
CC(C)C/C=C/C(=O)CS,0.0

C8H14O3:

isomer,ΔH relative to the lowest isomer listed (kcal/mol)
C=C(CCO)CO/C=C/OC,1.3
C=C(CCO)CO/C=C\OC,0.0

C11H25N3OSi:

isomer,ΔH relative to the lowest isomer listed (kcal/mol)
CO[C@H]1C[C@H]2N([Si](C)(C)C)CC[C@]2(NN)C1,12.6
CO[C@H]1C[C@@H]2N([Si](C)(C)C)CC[C@@]2(NN)C1,10.9
CO[C@H]1C[C@H]2N([Si](C)(C)C)CC[C@@]2(NN)C1,2.0
CO[C@H]1C[C@@H]2N([Si](C)(C)C)CC[C@]2(NN)C1,0.0